# Computed conformers (gas phase, atoms numbered as in the SMILES, hydrogens last, ±0.4 kJ/mol)

## CC(=O)CC(=O)CCCO

{"conformer": "1", "shape": "C1-C2-C4-C5 170°; C2-C4-C5-O6 -102°; C4-C5-C7-C8 -156°; C5-C7-C8-C9 64°; C7-C8-C9-O10 57°; hydrogen bond O10-H···O3 2.04 Å", "delta_e_kj_per_mol": 0.0}
{"conformer": "2", "shape": "C1-C2-C4-C5 -82°; C2-C4-C5-O6 56°; C4-C5-C7-C8 108°; C5-C7-C8-C9 -51°; C7-C8-C9-O10 -51°; hydrogen bond O10-H···O3 2.00 Å", "delta_e_kj_per_mol": 3.9}
{"conformer": "3", "shape": "C1-C2-C4-C5 84°; C2-C4-C5-O6 -102°; C4-C5-C7-C8 -141°; C5-C7-C8-C9 82°; C7-C8-C9-O10 -57°", "delta_e_kj_per_mol": 5.8}
{"conformer": "4", "shape": "C1-C2-C4-C5 173°; C2-C4-C5-O6 -116°; C4-C5-C7-C8 145°; C5-C7-C8-C9 -76°; C7-C8-C9-O10 50°", "delta_e_kj_per_mol": 7.2}
{"conformer": "5", "shape": "C1-C2-C4-C5 -169°; C2-C4-C5-O6 113°; C4-C5-C7-C8 -153°; C5-C7-C8-C9 77°; C7-C8-C9-O10 -50°", "delta_e_kj_per_mol": 7.6}

## COC(=O)c1cc(SC)cc(C2CC2)c1

{"conformer": "1", "shape": "C1-O2-C3-O4 0°; O2-C3-C5-C6 -180°; C6-C7-S8-C9 1°; C10-C11-C12-C13 -35°", "delta_e_kj_per_mol": 0.0}
{"conformer": "2", "shape": "C1-O2-C3-O4 0°; O2-C3-C5-C6 -1°; C6-C7-S8-C9 -123°; C10-C11-C12-C13 146°", "delta_e_kj_per_mol": 5.3}
{"conformer": "3", "shape": "C1-O2-C3-O4 0°; O2-C3-C5-C6 1°; C6-C7-S8-C9 125°; C10-C11-C12-C13 34°", "delta_e_kj_per_mol": 6.1}
{"conformer": "4", "shape": "C1-O2-C3-O4 0°; O2-C3-C5-C6 178°; C6-C7-S8-C9 -179°; C10-C11-C12-C13 -125°", "delta_e_kj_per_mol": 6.6}
{"conformer": "5", "shape": "C1-O2-C3-O4 0°; O2-C3-C5-C6 -180°; C6-C7-S8-C9 -119°; C10-C11-C12-C13 -144°", "delta_e_kj_per_mol": 6.7}

## CC(=O)/C(=C/c1ccccc1)c1c(C#N)ccc(NO)c1F

{"conformer": "1", "shape": "C1-C2-C4-C5 2°; C4-C5-C6-C7 35°; C2-C4-C12-C13 -112°; C17-C18-N19-O20 27°; C18-N19-O20-H35 -124°", "delta_e_kj_per_mol": 0.0}
{"conformer": "2", "shape": "C1-C2-C4-C5 3°; C4-C5-C6-C7 -147°; C2-C4-C12-C13 -112°; C17-C18-N19-O20 -29°; C18-N19-O20-H35 123°", "delta_e_kj_per_mol": 0.6}
{"conformer": "3", "shape": "C1-C2-C4-C5 164°; C4-C5-C6-C7 -33°; C2-C4-C12-C13 113°; C17-C18-N19-O20 28°; C18-N19-O20-H35 -124°", "delta_e_kj_per_mol": 3.3}
{"conformer": "4", "shape": "C1-C2-C4-C5 -164°; C4-C5-C6-C7 35°; C2-C4-C12-C13 -112°; C17-C18-N19-O20 28°; C18-N19-O20-H35 -124°", "delta_e_kj_per_mol": 4.0}